**Calculated conformers (gas phase, atoms numbered as in the SMILES, hydrogens last, from a machine-learned potential, ±0.1 kcal/mol)**

NC(=O)[C@H]1[C@@H]2CCCS[C@@H]2C[C@H]1/N=N/c1ccncc1

conformer	shape	relative energy (kcal/mol)
1	H21-N1-C2-O3 -166°; N1-C2-C4-C5 168°; C11-C12-N13-N14 -127°; N13-N14-C15-C16 -156°; C4 on C5 axial; C11 on C10 equatorial	0.00
2	H21-N1-C2-O3 -167°; N1-C2-C4-C5 157°; C11-C12-N13-N14 -135°; N13-N14-C15-C16 24°; C4 on C5 equatorial; C11 on C10 axial	2.30
3	H21-N1-C2-O3 -14°; N1-C2-C4-C5 152°; C11-C12-N13-N14 19°; N13-N14-C15-C16 30°; C4 on C5 axial; C11 on C10 equatorial	2.81
4	H21-N1-C2-O3 -170°; N1-C2-C4-C5 161°; C11-C12-N13-N14 -132°; N13-N14-C15-C16 -149°	3.18

NC(=O)[C@H]1[C@H](O)CCC[C@H]1[N+](=O)[O-]

conformer	shape	relative energy (kcal/mol)
1	H14-N1-C2-O3 -176°; N1-C2-C4-C5 27°; C4-C5-O6-H18 -74°; C9-C10-N11-O12 -71°; C2 on C4 equatorial; O6 on C5 equatorial; N11 on C10 axial; hydrogen bond N1-H···O6 1.98 Å	0.00
2	H14-N1-C2-O3 -173°; N1-C2-C4-C5 153°; C4-C5-O6-H18 -178°; C9-C10-N11-O12 2°; C2 on C4 axial; O6 on C5 axial; N11 on C10 equatorial; hydrogen bond N1-H···O13 2.27 Å	0.94
3	H14-N1-C2-O3 -172°; N1-C2-C4-C5 -163°; C4-C5-O6-H18 63°; C9-C10-N11-O12 91°; C2 on C4 equatorial; O6 on C5 equatorial; N11 on C10 axial; hydrogen bond O6-H···O3 1.98 Å	1.00
4	H14-N1-C2-O3 12°; N1-C2-C4-C5 -11°; C4-C5-O6-H18 61°; C9-C10-N11-O12 -62°; C2 on C4 equatorial; O6 on C5 equatorial; N11 on C10 axial	1.67
5	H14-N1-C2-O3 180°; N1-C2-C4-C5 -55°; C4-C5-O6-H18 -59°; C9-C10-N11-O12 85°; C2 on C4 equatorial; O6 on C5 equatorial; N11 on C10 axial; hydrogen bond N1-H···O12 2.22 Å	3.85